# Calculated geometry (isolated molecules, Å, at the energy minimum)

19
C6H10ClNO
H 3.0291 0.0289 0.2596
H 1.0294 1.3652 0.8338
H -1.6258 0.9755 1.6138
C -0.3497 -0.2432 0.4151
H 1.0461 0.1034 2.0659
C 1.5022 -0.4240 -1.2299
H -1.3910 1.5699 -0.0283
Cl 1.7951 1.1619 -2.0145
C 2.0463 -0.4292 0.1871
H 2.1255 -1.4687 0.5152
C -0.0158 -0.5344 -1.0419
N -2.7779 -0.0579 0.2259
C 0.9604 0.2883 0.9978
H -2.7334 -0.3464 -0.7436
H -0.5938 -1.2110 0.8675
H -3.5833 0.5445 0.3247
O -0.7968 -0.8051 -1.9191
H 1.8929 -1.1826 -1.8994
C -1.5595 0.6648 0.5701

Structure: NC[C@@H]1CC[C@H](Cl)C1=O

19
C5H5N7OS
C -2.2788 -1.4016 -0.4322
H 3.0399 -0.5010 -0.4851
N -0.0749 1.3637 1.3710
H 0.6714 2.8922 2.5786
N -4.3009 -2.2496 -0.4158
N 0.5791 0.6587 0.4004
N 2.0664 2.0574 1.1710
C 2.8810 0.5623 -0.6473
N -3.5345 -1.3637 0.1277
C 0.8591 2.1808 1.7939
H 2.5497 0.6828 -1.6759
N -2.0493 -2.2783 -1.3810
H -1.6882 0.1194 0.8041
N -1.3705 -0.4971 0.0685
C 1.8699 1.0942 0.2978
S -3.4502 -3.0700 -1.5688
H 3.8055 1.1072 -0.4867
C -0.0717 -0.3649 -0.3356
O 0.4972 -0.9925 -1.1845

Structure: Cc1ncnn1C(=O)Nc1nnsn1

13
C3H7FOS
H -0.3667 2.0448 0.6626
H 0.7218 -2.0432 -0.7950
H 2.0297 -1.0743 -1.5103
O 0.7065 -0.0046 -0.4221
H -1.6728 1.1803 1.4850
F 0.4593 -0.1685 1.8152
C -0.2068 -0.0761 0.5961
H -0.8237 -0.9764 0.5198
C 1.4171 -1.2183 -0.6269
H -1.1572 1.2953 -1.7391
S -2.1288 1.2998 -0.8210
H 2.0519 -1.4443 0.2281
C -1.0303 1.1853 0.6077

Structure: CO[C@@H](F)CS

32
C9H19N3O
N 1.1520 2.8564 2.1558
H 1.2351 -1.0818 0.0115
H 0.2555 -2.2628 -3.1397
C 1.4061 1.4381 1.9215
H 0.9369 3.2853 1.2639
C -0.5833 -0.2283 -2.7968
H -1.4490 -2.2492 -2.5023
C -0.6634 -1.7118 -3.0147
H -2.1284 -0.6697 -4.3201
H 1.9861 3.3042 2.5107
C 0.1001 0.7488 1.5255
N -1.1920 0.2924 -0.4723
H -1.6460 1.4874 -2.0841
C -1.5683 0.4241 -1.8650
C -0.0530 -1.0950 3.0948
H -0.6825 1.1730 2.1608
H -0.9103 -0.6011 3.5485
N 0.0542 -0.7033 1.7001
H 0.4038 0.2130 -2.7838
H -0.4296 -0.6706 -4.9703
C -1.0729 -0.7617 -4.1094
H 0.9929 -2.4599 1.0890
H 2.1636 1.2529 1.1534
H 1.7605 0.9968 2.8545
H -1.3579 -0.5653 0.0310
H 0.8408 -0.8499 3.6836
H 2.1322 -1.1834 1.5399
C 1.1681 -1.3853 1.0561
O 0.1864 2.0916 -0.4831
H -0.2043 -2.1723 3.1504
H -2.5537 -0.0254 -1.9962
C -0.2795 1.1127 0.0866

Structure: CN(C)[C@@H](CN)C(=O)NCC1CC1

21
C5H13NO2
H -2.0027 1.2295 1.5186
O -0.6495 1.1503 -0.0465
C -0.6633 -1.5018 -1.3511
H 1.6519 2.1266 0.0318
H -0.6044 2.3140 1.6731
H 2.8000 1.7022 1.3194
H 1.2618 -1.4899 -0.3845
N -1.2431 -2.4474 -0.3962
H 0.9787 -0.1316 -1.4760
H 2.7114 0.7103 -0.1447
O 1.1773 0.5129 1.2516
H -1.8749 2.6671 0.4795
H -0.5169 -0.5095 1.1493
C 0.5134 -0.7703 -0.7247
H -0.6017 -3.2123 -0.2298
H -1.4314 -0.7749 -1.6123
C 2.1300 1.3033 0.5637
C -1.3143 1.8772 0.9700
H -2.0877 -2.8553 -0.7724
H -0.3309 -1.9761 -2.2805
C 0.0961 0.0758 0.4617

Structure: COC(CCN)OC